## Calculated isomers of C11H12BNO5 (isolated molecules, 298.15 K, machine-learned potential, ±1.2 kJ/mol)

| isomer | enthalpy above the lowest of these (kJ/mol) |
| --- | --- |
| COc1ccc([C@H]2C(=O)NC(=O)[C@H]2B(O)O)cc1 | 5.1 |
| COc1ccc([C@H]2C(=O)NC(=O)[C@@H]2B(O)O)cc1 | 0.0 |